Computed bond dissociation enthalpies of CS(=O)(=O)c1cccnc1-c1ccccc1 (isolated molecules, 298.15 K, from a machine-learned potential, ±0.03 eV):

| bond | radicals formed | bond dissociation enthalpy (eV) |
| --- | --- | --- |
| C-S | methyl radical ([CH3]) + O=[S](=O)c1cccnc1-c1ccccc1 | 3.168 |
| C-S | C[S](=O)=O + [c]1cccnc1-c1ccccc1 | 3.350 |
| C-H | [CH2]S(=O)(=O)c1cccnc1-c1ccccc1 + hydrogen atom ([H]) | 4.520 |
| C-H | CS(=O)(=O)c1cc[c]nc1-c1ccccc1 + hydrogen atom ([H]) | 4.659 |
| C-C | CS(=O)(=O)c1[c]nccc1 + phenyl radical ([c]1ccccc1) | 4.860 |
| C-H | CS(=O)(=O)c1cccnc1-c1c[c]ccc1 + hydrogen atom ([H]) | 4.891 |
| C-H | CS(=O)(=O)c1cccnc1-c1cc[c]cc1 + hydrogen atom ([H]) | 4.895 |
| C-H | CS(=O)(=O)c1cccnc1-c1[c]cccc1 + hydrogen atom ([H]) | 4.932 |
| C-H | CS(=O)(=O)c1c[c]cnc1-c1ccccc1 + hydrogen atom ([H]) | 4.944 |
| C-H | CS(=O)(=O)c1[c]ccnc1-c1ccccc1 + hydrogen atom ([H]) | 4.960 |